**Geometry, calculated (gas phase, Å, at the energy minimum)**

20
C6H11NOS
O 0.8152 -0.7647 1.2798
H -3.0567 1.5229 -0.7485
H 1.8204 -2.5675 1.2440
H -0.2821 1.9730 -2.0595
H -1.2815 0.4539 -2.1650
C -0.1103 -1.0961 0.3896
H 2.6094 -1.4522 -0.6518
H -2.1279 -0.6225 -0.0352
H -0.2085 1.7368 0.4267
C -1.0101 1.3285 -1.5919
H 2.4956 -1.2517 2.2549
N 2.9741 -1.1856 0.2509
H -1.5577 -0.0644 1.5512
S 0.0055 -2.2941 -0.7218
H 3.2272 -0.2097 0.2512
C 2.0773 -1.5134 1.2894
H -2.0576 3.0395 -0.6249
C -1.2925 -0.1747 0.4982
C -0.9676 1.1753 -0.0996
C -2.0720 1.9665 -0.7376

Structure: NCOC(=S)CC1CC1

27
C9H12BNO3S
H 0.0398 -0.6567 1.9917
O 0.9991 -0.5975 0.1627
C -2.8646 1.6106 0.3361
H -0.8230 4.2010 -0.4325
O 1.9560 -4.2150 -2.2690
C -1.1303 3.2212 -0.0912
H 0.8564 2.6089 0.4024
H 1.8359 -1.6417 -1.7664
C 1.9342 -1.5134 0.3517
C -0.1876 2.3237 0.3842
S 2.5443 -1.9342 1.8220
H -4.2990 3.3874 -0.8706
C 0.4608 0.0911 1.3214
H 1.2901 0.5792 1.8315
N -3.4413 3.7952 -0.5391
H -2.2234 -0.2563 1.1566
H 3.4300 -1.9105 -1.0627
H -3.9103 1.3326 0.3279
O 2.4254 -4.5382 0.0075
C 2.3627 -2.1195 -0.9434
H 2.6224 -4.0444 0.8170
H 1.9459 -5.1747 -2.2523
C -0.5621 1.0604 0.8379
C -1.9118 0.7194 0.8069
C -2.4836 2.8733 -0.1226
H -3.0981 4.5004 -1.1691
B 2.2321 -3.7024 -1.0387

Structure: Nc1ccc(COC(=S)CB(O)O)cc1

30
C13H13NO2S
H -0.2004 2.4560 3.4419
C 1.4509 0.0877 -2.9539
O 0.0114 -1.5897 -2.6425
N -0.0935 4.0576 1.3266
C -1.1412 0.7262 0.1284
C -0.4197 2.6999 1.3200
H -0.4573 -0.1822 -4.0843
H 0.2869 4.3951 0.4583
C 1.0545 -1.7731 -1.7854
H 0.3346 -3.7003 -1.2882
H -0.8411 0.0778 3.4291
O -0.9102 -2.1625 0.2697
H -1.3861 0.2405 -0.8079
H -1.4175 -1.9140 2.2691
H 2.8740 -0.6654 -1.3715
C 0.3649 -2.4824 0.4626
H -2.6527 -1.5620 1.0340
H 1.9025 0.9814 -3.3459
C -0.7582 2.0580 0.1257
H 0.4724 4.3426 2.1082
C 1.9620 -0.7743 -1.9315
H -0.7215 2.6078 -0.8061
C -1.6071 -1.4410 1.3073
C 0.9680 -2.9290 -0.8492
C -1.1905 -0.0010 1.3174
S 1.1937 -2.3746 1.8605
C -0.4679 1.9740 2.5104
H 1.9562 -3.3348 -0.6597
C 0.2731 -0.4548 -3.3456
C -0.8402 0.6365 2.5024

Structure: Nc1ccc(COC(=S)Cc2ccco2)cc1

17
C5H6F2O3S
H -0.0266 -2.6013 -0.2569
C -1.1518 -0.1486 -0.0972
H 2.5559 -1.0622 0.3714
H -0.8652 1.3380 -1.6046
O -0.8463 3.5022 -0.1836
O -0.0921 2.0116 1.3139
C 0.5056 -1.7928 0.2422
C -0.6775 2.2561 0.2954
H 0.3056 -1.8330 1.3116
H -0.4161 4.0982 0.4426
S -2.3224 -1.0312 0.5993
C 1.9839 -1.9014 -0.0200
C -1.3280 1.2459 -0.6211
H -2.3834 1.4855 -0.7129
O 0.1113 -0.5305 -0.2822
F 2.4302 -3.0455 0.5528
F 2.2169 -1.9909 -1.3509

Structure: O=C(O)CC(=S)OCC(F)F

17
C5H7FO3S
O 0.7476 1.5659 3.1582
C 0.0948 1.6745 0.9042
H -0.6654 -0.4153 -2.4726
F 1.6585 -1.5371 -2.4840
S -2.1114 1.3270 -0.7263
C 0.5642 -2.0524 -1.8132
H -1.3738 -1.3949 -1.1782
O -0.4967 -0.1368 2.3954
H 0.9145 -2.4817 -0.8763
H 0.6741 1.0359 3.9620
H -0.3596 2.6483 1.0644
C 0.0614 0.9081 2.2048
H 1.1386 1.8199 0.6239
C -0.4448 -0.9732 -1.5636
H 0.1211 -2.8298 -2.4345
C -0.6333 0.9314 -0.1775
O 0.1104 -0.0899 -0.5866

Structure: O=C(O)CC(=S)OCCF

24
C10H9ClO3S
H -1.7976 -2.8228 -0.2063
Cl -2.9742 -1.4120 4.2701
C -1.7607 0.0631 2.3620
C -1.2485 -0.7826 0.1575
C -2.3071 -1.1730 2.6908
H 3.6324 3.2930 0.0696
H 3.2860 1.0483 -2.5483
S 0.7593 0.3877 -3.6337
H -0.7368 -1.4489 -1.8300
H -1.7548 0.8587 3.0920
C -0.6928 -0.5533 -1.2116
C -1.2359 0.2534 1.0925
O 0.6824 -0.1598 -1.0516
O 1.5346 2.6182 -0.5174
H -2.7534 -3.1684 2.0566
C 2.5530 2.0654 -0.8306
O 3.7727 2.4971 -0.4590
H 3.1799 0.0609 -1.0884
C 2.6717 0.8226 -1.6814
C -1.7912 -2.0124 0.5104
H -1.2103 0.2496 -1.7371
C 1.3223 0.3224 -2.1089
H -0.8027 1.2086 0.8248
C -2.3285 -2.2157 1.7778

Structure: O=C(O)CC(=S)OCc1ccc(Cl)cc1